Computed conformers of CNC(=O)[C@H](N)c1ccc(C#N)cc1 (isolated molecules, atoms numbered as in the SMILES, hydrogens last, ±0.1 kcal/mol)

| conformer | shape | energy above the lowest (kcal/mol) |
| --- | --- | --- |
| 1 | C1-N2-C3-O4 -4°; N2-C3-C5-N6 22°; C3-C5-N6-H20 70°; C3-C5-C7-C8 102° | 0.00 |
| 2 | C1-N2-C3-O4 2°; N2-C3-C5-N6 150°; C3-C5-N6-H20 35°; C3-C5-C7-C8 -95° | 0.87 |
| 3 | C1-N2-C3-O4 4°; N2-C3-C5-N6 -13°; C3-C5-N6-H20 -83°; C3-C5-C7-C8 47° | 1.44 |
| 4 | C1-N2-C3-O4 2°; N2-C3-C5-N6 -16°; C3-C5-N6-H20 160°; C3-C5-C7-C8 -138° | 1.59 |
| 5 | C1-N2-C3-O4 4°; N2-C3-C5-N6 -148°; C3-C5-N6-H20 -34°; C3-C5-C7-C8 60° | 1.97 |